Calculated conformers (isolated molecules, atoms numbered as in the SMILES, hydrogens last, machine-learned potential, ±0.4 kJ/mol)

C#C[C@H]1C[C@@H]1/C=C/Br:

conformer	shape	energy above the lowest (kJ/mol)
1	C4-C5-C6-C7 23°	0.00
2	C4-C5-C6-C7 -96°	1.53

C#C[C@H]1C[C@H]1/C=C/C:

conformer	shape	energy above the lowest (kJ/mol)
1	C4-C5-C6-C7 -146°	0.00
2	C4-C5-C6-C7 -27°	4.60

C#C[C@H]1C[C@H]1/C=C\C:

conformer	shape	energy above the lowest (kJ/mol)
1	C4-C5-C6-C7 -75°	0.00
2	C4-C5-C6-C7 153°	0.37